Calculated geometry (gas phase, Å, at the energy minimum)

32
C9H18N2O3
O -0.06 3.51 -0.82
H 2.42 -1.26 0.30
H -0.79 -0.38 1.75
C -1.51 0.52 -0.75
H -0.73 -2.71 -0.96
H 1.74 -3.82 0.54
H 0.16 5.01 1.51
H -2.08 -1.12 -2.02
C 0.29 -1.54 0.33
H 0.52 1.15 -0.53
H 0.93 0.03 1.65
H -1.72 1.31 -1.46
H -0.52 -2.75 1.59
H 2.84 -2.67 -1.75
H -2.38 0.39 -0.11
C -0.78 4.52 1.23
N -0.58 2.12 0.88
O 2.37 -3.85 -0.19
C -0.45 3.36 0.32
N -0.88 -1.82 -0.49
C -1.21 -0.78 -1.47
C 1.99 -2.83 -1.09
H 1.60 -0.73 -1.16
H -0.40 -0.62 -2.20
C 1.63 -1.52 -0.41
H 1.16 -3.17 -1.73
H -0.99 2.04 1.79
H -1.31 4.23 2.13
H -1.37 5.24 0.67
C -0.32 0.92 0.12
C 0.04 -0.22 1.06
O 0.38 -2.59 1.28

Structure: CC(=O)N[C@@H]1CCN[C@@](O)(CCO)C1

42
C14H24N2OS
H 1.20 5.55 0.13
H -1.20 0.08 1.19
C -0.01 -1.04 -1.29
H -0.56 5.67 0.20
C -0.21 3.06 -0.86
C -0.38 -2.26 -0.46
C 0.70 -1.60 1.79
C -1.27 4.53 -2.09
C 0.83 -0.13 1.40
H -0.21 -1.72 2.38
H 1.00 4.58 -2.16
C 0.27 5.02 -0.07
C -1.70 3.32 -1.23
H -0.01 -4.02 2.04
H -0.46 -1.12 -2.28
H -0.43 -3.13 -1.11
H 1.08 -1.04 -1.45
H -1.81 5.47 -1.93
H 1.54 -1.87 2.44
C 0.19 3.59 0.53
H 1.03 0.45 2.31
C 0.14 4.44 -1.50
H 1.16 3.21 0.83
H -0.27 -6.84 0.59
H 1.64 -2.59 0.13
H -2.18 2.51 -1.78
H -1.29 4.29 -3.15
C 0.52 -6.34 1.15
C 0.83 -5.03 0.48
H -1.36 -2.14 0.00
C 0.66 -2.58 0.62
H -0.52 3.41 1.33
N -0.35 0.43 0.76
O 1.37 -4.97 -0.61
H 0.19 -6.23 2.18
C -0.44 0.30 -0.68
H -2.30 3.57 -0.36
S 0.54 1.58 -1.52
H -1.49 0.48 -0.94
N 0.46 -3.91 1.16
H 1.68 0.03 0.73
H 1.40 -6.97 1.11

Structure: CC(=O)N[C@@H]1CCN[C@@H](S[C@]23CC[C@H]2CC3)CC1

45
C14H24N2O3S2
H 3.27 1.69 -1.76
C 3.34 0.74 2.14
O 2.42 2.45 0.41
O 0.87 1.50 2.09
S 1.98 1.32 1.18
O -2.66 -1.89 2.94
H -1.50 -1.03 5.11
H -3.76 -1.23 -1.02
H -0.07 -0.40 4.27
H -2.94 -2.56 -1.85
C -1.83 0.61 -1.56
C 1.61 0.86 -2.88
C 1.58 -0.06 0.10
C -2.77 -1.63 -1.30
C -1.97 -1.89 -0.04
H 3.04 -0.16 2.67
H -1.16 2.47 -2.47
C -1.05 0.44 -0.24
H 0.82 2.15 -1.37
C -0.81 -1.19 4.29
N -2.03 -0.71 -2.16
H 0.27 -0.82 -1.33
H 1.41 -0.89 0.78
H -2.51 -2.56 0.63
H -0.31 -2.14 4.46
S 3.01 -0.53 -0.90
H -1.03 1.42 0.26
H -0.34 0.03 2.14
C 0.53 1.22 -1.87
H -2.78 1.12 -1.37
H 1.68 1.63 -3.65
H -0.95 1.05 -3.49
H 4.19 0.56 1.49
H -2.49 -0.61 -3.05
C -1.60 -1.29 3.01
H 3.55 1.54 2.84
C 2.97 0.74 -2.20
H 3.74 0.41 -2.90
H -1.02 -2.36 -0.29
C -0.89 1.41 -2.46
N -1.01 -0.71 1.93
H -2.73 -0.16 0.91
H 1.35 -0.08 -3.37
C -1.74 -0.57 0.67
C 0.35 0.13 -0.80

Structure: CC(=O)N[C@@H]1CCN[C@@H]2C[C@@H]3CCS[C@@H](S(C)(=O)=O)[C@H]3[C@@H]21